## Effects of one substituent (computed, isolated molecules)

### Length of the C:O bond

| substituent | molecule | length of the C:O bond (Å) |
| --- | --- | --- |
| 2-furyl | c1coc(-c2ccon2)c1 | 1.341 |
| 4-pyridyl | c1cc(-c2ccon2)ccn1 | 1.341 |
| methoxy | COc1ccon1 | 1.341 |
| 2-oxopropyl | CC(=O)Cc1ccon1 | 1.341 |
| phenyl | c1ccc(-c2ccon2)cc1 | 1.340 |
| carbamoyl | NC(=O)c1ccon1 | 1.347 |
| cyclobutyl | c1cc(C2CCC2)no1 | 1.340 |
| acetamido | CC(=O)Nc1ccon1 | 1.340 |
| dimethylphosphino | CP(C)c1ccon1 | 1.341 |
| 4-cyanophenyl | N#Cc1ccc(-c2ccon2)cc1 | 1.341 |
| difluoromethyl | FC(F)c1ccon1 | 1.344 |
| methoxycarbonyl | COC(=O)c1ccon1 | 1.346 |

### Length of the C=O bond

| substituent | molecule | length of the C=O bond (Å) |
| --- | --- | --- |
| cyclopropyl | CN(CC1CC1)C(=O)CC1CC1 | 1.222 |
| benzyl | CN(CCc1ccccc1)C(=O)CC1CC1 | 1.226 |
| tert-butyl | CN(CC(C)(C)C)C(=O)CC1CC1 | 1.223 |
| chloro | CN(CCl)C(=O)CC1CC1 | 1.213 |
| mercapto | CN(CS)C(=O)CC1CC1 | 1.221 |
| methyl | CCN(C)C(=O)CC1CC1 | 1.225 |
| acetamido | CC(=O)NCN(C)C(=O)CC1CC1 | 1.228 |
| ethynyl | C#CCN(C)C(=O)CC1CC1 | 1.221 |
| formyl | CN(CC=O)C(=O)CC1CC1 | 1.223 |
| nitro | CN(C[N+](=O)[O-])C(=O)CC1CC1 | 1.213 |
| carbamoyl | CN(CC(N)=O)C(=O)CC1CC1 | 1.232 |
| methoxy | COCN(C)C(=O)CC1CC1 | 1.222 |

| substituent | molecule | length of the C=O bond (Å) |
| --- | --- | --- |
| benzyl | O=C(NCc1ccccc1)Nc1ccc(F)cc1 | 1.217 |
| chloromethyl | O=C(NCCl)Nc1ccc(F)cc1 | 1.211 |
| phenoxy | O=C(NOc1ccccc1)Nc1ccc(F)cc1 | 1.212 |
| trimethylsilyl | C[Si](C)(C)NC(=O)Nc1ccc(F)cc1 | 1.220 |
| propargyl | C#CCNC(=O)Nc1ccc(F)cc1 | 1.214 |
| vinyl | C=CNC(=O)Nc1ccc(F)cc1 | 1.215 |
| H | NC(=O)Nc1ccc(F)cc1 | 1.213 |
| allyl | C=CCNC(=O)Nc1ccc(F)cc1 | 1.216 |
| cyanomethyl | N#CCNC(=O)Nc1ccc(F)cc1 | 1.215 |